Electron affinities of radicals, calculated (isolated molecules, 298.15 K, ±0.6 kcal/mol)

radical: anion | electron affinity (kcal/mol)
- C=CC1CC1[N]N: C=CC1CC1[N-]N | 10.9
- C=CC1CCC([NH])CO1: C=CC1CCC([NH-])CO1 | 25.1
- C=CC1CC(OCc2cnccc2C(C)=O)C(N)[N]1: C=CC1CC(OCc2cnccc2C(C)=O)C(N)[N-]1 | 35.2
- C=CC1CCC1C=N[O]: C=CC1CCC1C=N[O-] | 38.4
- [CH2]C(=O)c1ccncc1COC1CC(C=C)NC1N: C=CC1CC(OCc2cnccc2C([CH2-])=O)C(N)N1 | 63.3
- C=CC1CCC(N)c2c(C#Cn3c(Cl)cnc3[O])cccc21: C=CC1CCC(N)c2c(C#Cn3c(Cl)cnc3[O-])cccc21 | 68.9